## Bond dissociation enthalpy by substituent (calculated, isolated molecules, 298.15 K, machine-learned potential, ±2 kJ/mol)

substituent: molecule; product; bond dissociation enthalpy (kJ/mol)
- nitro: N#CCC1C=C1[N+](=O)[O-]; N#CC[C]1C=C1[N+](=O)[O-] + [H]; 377.9
- 2-hydroxyethyl: N#CCC1C=C1CCO; N#CC[C]1C=C1CCO + [H]; 415.8
- dihydroxyboryl: N#CCC1C=C1B(O)O; N#CC[C]1C=C1B(O)O + [H]; 416.1
- methyl: CC1=CC1CC#N; CC1=C[C]1CC#N + [H]; 416.2
- propargyl: C#CCC1=CC1CC#N; C#CCC1=C[C]1CC#N + [H]; 417.1